Conformers of N#CN(N)[C@H]1CCS[C@H]1NC(F)(F)c1ccnc(NN)c1F, calculated (gas phase, atoms numbered as in the SMILES, hydrogens last, machine-learned potential, ±0.4 kJ/mol)

conformer	shape	relative energy (kJ/mol)
1	C2-N3-N4-H23 -46°; C2-N3-C5-C6 -39°; S8-C9-N10-C11 -86°; C9-N10-C11-F12 -67°; N10-C11-C14-C15 -114°	0.00
2	C2-N3-N4-H23 69°; C2-N3-C5-C6 -64°; S8-C9-N10-C11 -94°; C9-N10-C11-F12 -67°; N10-C11-C14-C15 -113°	4.79
3	C2-N3-N4-H23 -81°; C2-N3-C5-C6 40°; S8-C9-N10-C11 -90°; C9-N10-C11-F12 -176°; N10-C11-C14-C15 -112°	11.50
4	C2-N3-N4-H23 -38°; C2-N3-C5-C6 -162°; S8-C9-N10-C11 -86°; C9-N10-C11-F12 58°; N10-C11-C14-C15 117°	14.97
5	C2-N3-N4-H23 71°; C2-N3-C5-C6 66°; S8-C9-N10-C11 -83°; C9-N10-C11-F12 -65°; N10-C11-C14-C15 -110°	20.57